Calculated enthalpies of homolysis (isolated molecules, 298.15 K, ±0.6 kcal/mol)

**Nc1nc(=O)[nH]cc1-c1ccncc1**

{"bond": "C-N", "radicals_formed": "amino radical ([NH2]) + O=c1n[c]c(-c2ccncc2)c[nH]1", "enthalpy_of_homolysis_kcal_per_mol": 106.3}
{"bond": "C-C", "radicals_formed": "Nc1[c]c[nH]c(=O)n1 + [c]1ccncc1", "enthalpy_of_homolysis_kcal_per_mol": 120.1}
{"bond": "N-H", "radicals_formed": "[NH]c1nc(=O)[nH]cc1-c1ccncc1 + hydrogen atom ([H])", "enthalpy_of_homolysis_kcal_per_mol": 106.9}
{"bond": "N-H", "radicals_formed": "NC1=NC(=O)[N]C=C1c1ccncc1 + hydrogen atom ([H])", "enthalpy_of_homolysis_kcal_per_mol": 100.7}
{"bond": "C-H", "radicals_formed": "Nc1nc(=O)[nH][c]c1-c1ccncc1 + hydrogen atom ([H])", "enthalpy_of_homolysis_kcal_per_mol": 112.5}
{"bond": "C-H", "radicals_formed": "Nc1nc(=O)[nH]cc1-c1[c]cncc1 + hydrogen atom ([H])", "enthalpy_of_homolysis_kcal_per_mol": 113.3}
{"bond": "C-H", "radicals_formed": "Nc1nc(=O)[nH]cc1-c1c[c]ncc1 + hydrogen atom ([H])", "enthalpy_of_homolysis_kcal_per_mol": 107.5}

**CC(C)c1cc(Cc2ccccc2)no1**

{"bond": "C-C", "radicals_formed": "methyl radical ([CH3]) + C[CH]c1cc(Cc2ccccc2)no1", "enthalpy_of_homolysis_kcal_per_mol": 76.9}
{"bond": "C-C", "radicals_formed": "isopropyl radical (C[CH]C) + [c]1cc(Cc2ccccc2)no1", "enthalpy_of_homolysis_kcal_per_mol": 110.0}
{"bond": "C-C", "radicals_formed": "CC(C)c1c[c]no1 + benzyl radical ([CH2]c1ccccc1)", "enthalpy_of_homolysis_kcal_per_mol": 97.2}
{"bond": "C-C", "radicals_formed": "[CH2]c1cc(C(C)C)on1 + phenyl radical ([c]1ccccc1)", "enthalpy_of_homolysis_kcal_per_mol": 94.1}
{"bond": "C-H", "radicals_formed": "[CH2]C(C)c1cc(Cc2ccccc2)no1 + hydrogen atom ([H])", "enthalpy_of_homolysis_kcal_per_mol": 102.4}
{"bond": "C-H", "radicals_formed": "C[C](C)c1cc(Cc2ccccc2)no1 + hydrogen atom ([H])", "enthalpy_of_homolysis_kcal_per_mol": 84.9}
{"bond": "C-H", "radicals_formed": "CC(C)c1[c]c(Cc2ccccc2)no1 + hydrogen atom ([H])", "enthalpy_of_homolysis_kcal_per_mol": 121.1}
{"bond": "C-H", "radicals_formed": "CC(C)c1cc([CH]c2ccccc2)no1 + hydrogen atom ([H])", "enthalpy_of_homolysis_kcal_per_mol": 83.1}
{"bond": "C-H", "radicals_formed": "CC(C)c1cc(Cc2[c]cccc2)no1 + hydrogen atom ([H])", "enthalpy_of_homolysis_kcal_per_mol": 112.6}
{"bond": "C-H", "radicals_formed": "CC(C)c1cc(Cc2c[c]ccc2)no1 + hydrogen atom ([H])", "enthalpy_of_homolysis_kcal_per_mol": 112.6}
{"bond": "C-H", "radicals_formed": "CC(C)c1cc(Cc2cc[c]cc2)no1 + hydrogen atom ([H])", "enthalpy_of_homolysis_kcal_per_mol": 112.9}

**C#Cc1cc(CC)cc(C(N)=O)c1**

{"bond": "C-C", "radicals_formed": "[C]#C + CCc1c[c]cc(C(N)=O)c1", "enthalpy_of_homolysis_kcal_per_mol": 139.7}
{"bond": "C-C", "radicals_formed": "C#Cc1c[c]cc(C(N)=O)c1 + ethyl radical ([CH2]C)", "enthalpy_of_homolysis_kcal_per_mol": 103.1}
{"bond": "C-C", "radicals_formed": "C#Cc1cc([CH2])cc(C(N)=O)c1 + methyl radical ([CH3])", "enthalpy_of_homolysis_kcal_per_mol": 78.2}
{"bond": "C-C", "radicals_formed": "C#Cc1c[c]cc(CC)c1 + N[C]=O", "enthalpy_of_homolysis_kcal_per_mol": 100.6}
{"bond": "C-N", "radicals_formed": "C#Cc1cc([C]=O)cc(CC)c1 + amino radical ([NH2])", "enthalpy_of_homolysis_kcal_per_mol": 98.5}
{"bond": "C-H", "radicals_formed": "[C]#Cc1cc(CC)cc(C(N)=O)c1 + hydrogen atom ([H])", "enthalpy_of_homolysis_kcal_per_mol": 130.8}
{"bond": "C-H", "radicals_formed": "C#Cc1[c]c(CC)cc(C(N)=O)c1 + hydrogen atom ([H])", "enthalpy_of_homolysis_kcal_per_mol": 114.0}
{"bond": "C-H", "radicals_formed": "C#Cc1cc([CH]C)cc(C(N)=O)c1 + hydrogen atom ([H])", "enthalpy_of_homolysis_kcal_per_mol": 87.7}
{"bond": "C-H", "radicals_formed": "C#Cc1cc(C[CH2])cc(C(N)=O)c1 + hydrogen atom ([H])", "enthalpy_of_homolysis_kcal_per_mol": 102.0}
{"bond": "C-H", "radicals_formed": "C#Cc1cc(CC)[c]c(C(N)=O)c1 + hydrogen atom ([H])", "enthalpy_of_homolysis_kcal_per_mol": 111.5}
{"bond": "N-H", "radicals_formed": "C#Cc1cc(CC)cc(C([NH])=O)c1 + hydrogen atom ([H])", "enthalpy_of_homolysis_kcal_per_mol": 110.7}
{"bond": "C-H", "radicals_formed": "C#Cc1[c]c(C(N)=O)cc(CC)c1 + hydrogen atom ([H])", "enthalpy_of_homolysis_kcal_per_mol": 112.3}

**COC(COC(F)(F)F)(OC)Oc1ccccc1**

{"bond": "C-O", "radicals_formed": "methyl radical ([CH3]) + COC([O])(COC(F)(F)F)Oc1ccccc1", "enthalpy_of_homolysis_kcal_per_mol": 90.1}
{"bond": "C-O", "radicals_formed": "methoxy radical (C[O]) + CO[C](COC(F)(F)F)Oc1ccccc1", "enthalpy_of_homolysis_kcal_per_mol": 90.7}
{"bond": "C-C", "radicals_formed": "CO[C](OC)Oc1ccccc1 + [CH2]OC(F)(F)F", "enthalpy_of_homolysis_kcal_per_mol": 86.9}
{"bond": "C-O", "radicals_formed": "[CH2]C(OC)(OC)Oc1ccccc1 + [O]C(F)(F)F", "enthalpy_of_homolysis_kcal_per_mol": 97.7}
{"bond": "C-O", "radicals_formed": "COC(C[O])(OC)Oc1ccccc1 + F[C](F)F", "enthalpy_of_homolysis_kcal_per_mol": 103.4}
{"bond": "C-F", "radicals_formed": "COC(CO[C](F)F)(OC)Oc1ccccc1 + fluorine atom ([F])", "enthalpy_of_homolysis_kcal_per_mol": 128.2}
{"bond": "C-O", "radicals_formed": "CO[C](COC(F)(F)F)OC + phenoxy radical ([O]c1ccccc1)", "enthalpy_of_homolysis_kcal_per_mol": 70.1}
{"bond": "C-O", "radicals_formed": "COC([O])(COC(F)(F)F)OC + phenyl radical ([c]1ccccc1)", "enthalpy_of_homolysis_kcal_per_mol": 105.7}
{"bond": "C-H", "radicals_formed": "[CH2]OC(COC(F)(F)F)(OC)Oc1ccccc1 + hydrogen atom ([H])", "enthalpy_of_homolysis_kcal_per_mol": 98.5}
{"bond": "C-H", "radicals_formed": "COC([CH]OC(F)(F)F)(OC)Oc1ccccc1 + hydrogen atom ([H])", "enthalpy_of_homolysis_kcal_per_mol": 99.6}
{"bond": "C-H", "radicals_formed": "COC(COC(F)(F)F)(OC)Oc1[c]cccc1 + hydrogen atom ([H])", "enthalpy_of_homolysis_kcal_per_mol": 113.7}
{"bond": "C-H", "radicals_formed": "COC(COC(F)(F)F)(OC)Oc1c[c]ccc1 + hydrogen atom ([H])", "enthalpy_of_homolysis_kcal_per_mol": 112.6}
{"bond": "C-H", "radicals_formed": "COC(COC(F)(F)F)(OC)Oc1cc[c]cc1 + hydrogen atom ([H])", "enthalpy_of_homolysis_kcal_per_mol": 113.4}

**CN(C)c1ccc(C(=O)O)s1**

{"bond": "C-N", "radicals_formed": "methyl radical ([CH3]) + C[N]c1ccc(C(=O)O)s1", "enthalpy_of_homolysis_kcal_per_mol": 63.7}
{"bond": "C-N", "radicals_formed": "C[N]C + O=C(O)c1cc[c]s1", "enthalpy_of_homolysis_kcal_per_mol": 100.5}
{"bond": "C-C", "radicals_formed": "CN(C)c1cc[c]s1 + O=[C]O", "enthalpy_of_homolysis_kcal_per_mol": 113.8}
{"bond": "C-O", "radicals_formed": "CN(C)c1ccc([C]=O)s1 + hydroxyl radical ([OH])", "enthalpy_of_homolysis_kcal_per_mol": 107.0}
{"bond": "C-H", "radicals_formed": "[CH2]N(C)c1ccc(C(=O)O)s1 + hydrogen atom ([H])", "enthalpy_of_homolysis_kcal_per_mol": 90.6}
{"bond": "C-H", "radicals_formed": "CN(C)c1[c]cc(C(=O)O)s1 + hydrogen atom ([H])", "enthalpy_of_homolysis_kcal_per_mol": 115.8}
{"bond": "C-H", "radicals_formed": "CN(C)c1c[c]c(C(=O)O)s1 + hydrogen atom ([H])", "enthalpy_of_homolysis_kcal_per_mol": 116.1}
{"bond": "O-H", "radicals_formed": "CN(C)c1ccc(C([O])=O)s1 + hydrogen atom ([H])", "enthalpy_of_homolysis_kcal_per_mol": 107.8}

**COC(=O)N1CCNC1OC(F)(F)F**

{"bond": "C-O", "radicals_formed": "methyl radical ([CH3]) + [O]C(=O)N1CCNC1OC(F)(F)F", "enthalpy_of_homolysis_kcal_per_mol": 88.3}
{"bond": "C-O", "radicals_formed": "methoxy radical (C[O]) + O=[C]N1CCNC1OC(F)(F)F", "enthalpy_of_homolysis_kcal_per_mol": 100.7}
{"bond": "C-N", "radicals_formed": "CO[C]=O + FC(F)(F)OC1[N]CCN1", "enthalpy_of_homolysis_kcal_per_mol": 98.4}
{"bond": "C-O", "radicals_formed": "COC(=O)N1[CH]NCC1 + [O]C(F)(F)F", "enthalpy_of_homolysis_kcal_per_mol": 97.3}
{"bond": "C-O", "radicals_formed": "COC(=O)N1CCNC1[O] + F[C](F)F", "enthalpy_of_homolysis_kcal_per_mol": 105.1}
{"bond": "C-F", "radicals_formed": "COC(=O)N1CCNC1O[C](F)F + fluorine atom ([F])", "enthalpy_of_homolysis_kcal_per_mol": 127.4}
{"bond": "C-H", "radicals_formed": "[CH2]OC(=O)N1CCNC1OC(F)(F)F + hydrogen atom ([H])", "enthalpy_of_homolysis_kcal_per_mol": 99.7}
{"bond": "C-H", "radicals_formed": "COC(=O)N1[CH]CNC1OC(F)(F)F + hydrogen atom ([H])", "enthalpy_of_homolysis_kcal_per_mol": 94.7}
{"bond": "C-H", "radicals_formed": "COC(=O)N1C[CH]NC1OC(F)(F)F + hydrogen atom ([H])", "enthalpy_of_homolysis_kcal_per_mol": 95.0}
{"bond": "N-H", "radicals_formed": "COC(=O)N1CC[N]C1OC(F)(F)F + hydrogen atom ([H])", "enthalpy_of_homolysis_kcal_per_mol": 99.9}
{"bond": "C-H", "radicals_formed": "COC(=O)N1CCN[C]1OC(F)(F)F + hydrogen atom ([H])", "enthalpy_of_homolysis_kcal_per_mol": 97.2}

**NS(=O)(=O)c1sc(NO)nc1CC(=O)c1coc(NO)n1**

{"bond": "N-S", "radicals_formed": "amino radical ([NH2]) + O=C(Cc1nc(NO)sc1[S](=O)=O)c1coc(NO)n1", "enthalpy_of_homolysis_kcal_per_mol": 80.5}
{"bond": "C-S", "radicals_formed": "N[S](=O)=O + O=C(Cc1[c]sc(NO)n1)c1coc(NO)n1", "enthalpy_of_homolysis_kcal_per_mol": 94.4}
{"bond": "C-N", "radicals_formed": "NS(=O)(=O)c1s[c]nc1CC(=O)c1coc(NO)n1 + [NH]O", "enthalpy_of_homolysis_kcal_per_mol": 86.3}
{"bond": "N-O", "radicals_formed": "[NH]c1nc(CC(=O)c2coc(NO)n2)c(S(N)(=O)=O)s1 + hydroxyl radical ([OH])", "enthalpy_of_homolysis_kcal_per_mol": 46.8}
{"bond": "C-C", "radicals_formed": "NS(=O)(=O)c1[c]nc(NO)s1 + [CH2]C(=O)c1coc(NO)n1", "enthalpy_of_homolysis_kcal_per_mol": 106.4}
{"bond": "C-C", "radicals_formed": "[CH2]c1nc(NO)sc1S(N)(=O)=O + O=[C]c1coc(NO)n1", "enthalpy_of_homolysis_kcal_per_mol": 78.7}
{"bond": "C-C", "radicals_formed": "NS(=O)(=O)c1sc(NO)nc1C[C]=O + ONc1n[c]co1", "enthalpy_of_homolysis_kcal_per_mol": 107.7}
{"bond": "C-N", "radicals_formed": "NS(=O)(=O)c1sc(NO)nc1CC(=O)c1co[c]n1 + [NH]O", "enthalpy_of_homolysis_kcal_per_mol": 93.1}
{"bond": "N-O", "radicals_formed": "[NH]c1nc(C(=O)Cc2nc(NO)sc2S(N)(=O)=O)co1 + hydroxyl radical ([OH])", "enthalpy_of_homolysis_kcal_per_mol": 46.2}
{"bond": "N-H", "radicals_formed": "[NH]S(=O)(=O)c1sc(NO)nc1CC(=O)c1coc(NO)n1 + hydrogen atom ([H])", "enthalpy_of_homolysis_kcal_per_mol": 108.3}
{"bond": "N-H", "radicals_formed": "NS(=O)(=O)c1sc([N]O)nc1CC(=O)c1coc(NO)n1 + hydrogen atom ([H])", "enthalpy_of_homolysis_kcal_per_mol": 75.8}
{"bond": "O-H", "radicals_formed": "NS(=O)(=O)c1sc(N[O])nc1CC(=O)c1coc(NO)n1 + hydrogen atom ([H])", "enthalpy_of_homolysis_kcal_per_mol": 74.2}
{"bond": "C-H", "radicals_formed": "NS(=O)(=O)c1sc(NO)nc1[CH]C(=O)c1coc(NO)n1 + hydrogen atom ([H])", "enthalpy_of_homolysis_kcal_per_mol": 88.5}
{"bond": "C-H", "radicals_formed": "NS(=O)(=O)c1sc(NO)nc1CC(=O)c1[c]oc(NO)n1 + hydrogen atom ([H])", "enthalpy_of_homolysis_kcal_per_mol": 122.6}
{"bond": "N-H", "radicals_formed": "NS(=O)(=O)c1sc(NO)nc1CC(=O)c1coc([N]O)n1 + hydrogen atom ([H])", "enthalpy_of_homolysis_kcal_per_mol": 79.0}
{"bond": "O-H", "radicals_formed": "NS(=O)(=O)c1sc(NO)nc1CC(=O)c1coc(N[O])n1 + hydrogen atom ([H])", "enthalpy_of_homolysis_kcal_per_mol": 77.0}

**COCN1C(=O)CC(=O)NC1=O**

{"bond": "C-O", "radicals_formed": "methyl radical ([CH3]) + [O]CN1C(=O)CC(=O)NC1=O", "enthalpy_of_homolysis_kcal_per_mol": 83.8}
{"bond": "C-O", "radicals_formed": "methoxy radical (C[O]) + [CH2]N1C(=O)CC(=O)NC1=O", "enthalpy_of_homolysis_kcal_per_mol": 83.5}
{"bond": "C-N", "radicals_formed": "[CH2]OC + O=C1CC(=O)NC(=O)[N]1", "enthalpy_of_homolysis_kcal_per_mol": 103.9}
{"bond": "C-H", "radicals_formed": "[CH2]OCN1C(=O)CC(=O)NC1=O + hydrogen atom ([H])", "enthalpy_of_homolysis_kcal_per_mol": 97.0}
{"bond": "C-H", "radicals_formed": "CO[CH]N1C(=O)CC(=O)NC1=O + hydrogen atom ([H])", "enthalpy_of_homolysis_kcal_per_mol": 98.7}
{"bond": "C-H", "radicals_formed": "COCN1C(=O)[CH]C(=O)NC1=O + hydrogen atom ([H])", "enthalpy_of_homolysis_kcal_per_mol": 91.5}
{"bond": "N-H", "radicals_formed": "COCN1C(=O)CC(=O)[N]C1=O + hydrogen atom ([H])", "enthalpy_of_homolysis_kcal_per_mol": 119.5}